**Proton affinities, computed (gas phase, 298.15 K, ±2 kJ/mol)**

CC(=O)CC(N)C[N+](=O)[O-]

| ion formed | atom | proton affinity (kJ/mol) |
| --- | --- | --- |
| CC(=O)CC([NH3+])C[N+](=O)[O-] | N | 924 |

CC(=O)NCC(N)CC#N

| ion formed | atom | proton affinity (kJ/mol) |
| --- | --- | --- |
| CC(=O)NCC([NH3+])CC#N | N | 942 |
| CC(=[OH+])NCC(N)CC#N | O | 916 |
| CC(=O)NCC(N)CC#[NH+] | N | 813 |

CC(=O)NCC(N)CC(N)=O

| ion formed | atom | proton affinity (kJ/mol) |
| --- | --- | --- |
| CC(=O)NCC([NH3+])CC(N)=O | N | 997 |
| CC(=O)NCC(N)CC(N)=[OH+] | O | 965 |

CC(=O)NCC(N)CCl

| ion formed | atom | proton affinity (kJ/mol) |
| --- | --- | --- |
| CC(=O)NCC([NH3+])CCl | N | 962 |

CC(=O)NCC(N)CN(C)C

| ion formed | atom | proton affinity (kJ/mol) |
| --- | --- | --- |
| CC(=O)NCC(N)C[NH+](C)C | N | 1012 |
| CC(=O)NCC([NH3+])CN(C)C | N | 1007 |

CC(=O)NCC(N)COC(C)=O

| ion formed | atom | proton affinity (kJ/mol) |
| --- | --- | --- |
| CC(=O)NCC([NH3+])COC(C)=O | N | 989 |

CC(=O)NCC(N)CS

| ion formed | atom | proton affinity (kJ/mol) |
| --- | --- | --- |
| CC(=O)NCC([NH3+])CS | N | 969 |

CC(=O)NCC(N)CS(C)(=O)=O

| ion formed | atom | proton affinity (kJ/mol) |
| --- | --- | --- |
| CC(=O)NCC([NH3+])CS(C)(=O)=O | N | 975 |
| CC(=[OH+])NCC(N)CS(C)(=O)=O | O | 964 |